## Geometry, calculated (isolated molecules, Å, at the energy minimum)

### CC(=O)COCc1ccncc1, C9H11NO2

Rotational constants (GHz): 2.957, 0.380, 0.339

23
CC(=O)COCc1ccncc1 C9H11NO2
H 1.4498 -2.5001 -1.8923
H -0.0113 -1.9882 0.3702
H -0.9432 -1.4733 -1.0400
C -0.2450 -1.1271 -0.2680
H -0.9165 1.7064 2.4436
C 2.9210 -0.9995 -2.3132
C -2.6456 0.5639 1.9437
O -0.8384 -0.1063 0.4975
C 1.7609 -1.4776 -1.7227
C -2.0276 -0.5433 1.1091
H 0.9276 1.3710 -0.1269
N 3.3756 0.2480 -2.1558
H -2.4778 2.5479 2.6754
C 2.6490 1.0537 -1.3807
C 1.0119 -0.6255 -0.9154
H 3.5175 -1.6466 -2.9432
H -1.7850 2.2959 1.0458
H -2.7668 -0.8556 0.3635
C 1.4720 0.6723 -0.7432
H -1.8417 -1.3969 1.7710
H 3.0265 2.0612 -1.2601
C -1.9155 1.8710 2.0407
O -3.6974 0.3485 2.5008

### C[C@H]1CCN[C@H]([Si](C)(C)C)C1, C9H21NSi

Rotational constants (GHz): 1.527, 0.584, 0.526

32
C[C@H]1CCN[C@H]([Si](C)(C)C)C1 C9H21NSi
H -0.4162 -1.2359 1.3155
C 0.0645 0.2313 -0.1850
H 2.7074 -1.3817 0.9939
N -1.1565 0.1677 -1.0041
H -0.6422 2.6026 1.3136
C -0.1768 -0.1667 1.2769
H -3.3602 1.1735 1.4241
C 1.8618 0.0628 -2.6562
H 2.2928 1.0505 -2.4843
C 0.7838 -2.4959 -1.3683
H 0.9734 0.1882 -3.2755
H 3.7406 -1.3741 -0.4338
C -2.2541 0.9349 -0.4174
H 2.5905 -0.5260 -3.2157
H -0.0808 -2.4878 -2.0339
H -2.9416 -0.4878 1.0247
H -1.5674 0.1448 2.8742
H 0.7367 -0.0252 1.8611
H -3.1374 0.8050 -1.0437
H -1.4486 -0.8013 -1.0791
H -1.7552 2.6048 2.6758
C -0.9285 2.0628 2.2159
H 3.2784 0.1470 0.3244
H -0.0812 2.0952 2.9014
H 1.5546 -3.1044 -1.8441
C -1.3260 0.6201 1.9194
H -1.9807 1.9910 -0.4710
C -2.5648 0.5398 1.0234
C 2.9226 -0.8518 0.0651
H 0.4956 -2.9962 -0.4419
H 0.3962 1.2778 -0.2110
Si 1.4193 -0.7647 -1.0446

### CC(C)CNC(=O)c1cccc(C(=O)O)c1, C12H15NO3

Rotational constants (GHz): 1.056, 0.234, 0.205

31
CC(C)CNC(=O)c1cccc(C(=O)O)c1 C12H15NO3
O -3.2596 -3.9933 -2.2787
H 0.2017 3.8823 -0.5966
C 0.5992 -3.6977 -0.8096
H 2.2062 2.0000 0.7404
N -0.1948 0.7795 0.7896
H 1.8717 3.6374 -1.1043
H -1.9970 -0.9069 -0.1890
C -3.0023 -2.8587 -1.5981
H 0.9868 4.6167 1.7409
C 1.8042 3.8984 1.6466
C -1.6094 -2.7897 -1.0940
C 1.0208 3.1596 -0.6200
C 0.0493 -1.5441 0.1374
C 0.9645 -2.5752 -0.0795
H 2.0913 3.5796 2.6483
C -1.2409 -1.6593 -0.3669
O -3.8347 -2.0028 -1.4313
H -0.8772 0.8317 0.0566
O 1.4881 -0.4438 1.6729
H 2.6518 4.4177 1.2012
H 0.4893 1.7287 2.4826
C 1.3808 2.7134 0.7901
H -4.1821 -3.9320 -2.5554
H 0.7163 2.3187 -1.2432
H -0.9836 -4.6806 -1.8873
H 1.9555 -2.4744 0.3389
H 1.3158 -4.4884 -0.9782
H -0.6535 2.6602 1.5083
C -0.6890 -3.8102 -1.3211
C 0.2129 1.9973 1.4642
C 0.5180 -0.3641 0.9351

### N[C@H]1CCCO[C@]1(F)C=O, C6H10FNO2

Rotational constants (GHz): 1.844, 1.274, 1.040

20
N[C@H]1CCCO[C@]1(F)C=O C6H10FNO2
H -1.7679 0.5461 1.5082
C -1.3046 1.4396 -0.3773
H 2.4720 -0.6374 0.0789
H -0.2491 -1.4145 0.7986
H 0.5910 -1.7439 -2.7051
O -1.2028 0.2169 -1.1200
N 1.7688 -1.3136 0.3468
C -0.0691 -1.7022 -1.8250
H 1.1329 1.3001 0.8911
C -1.0130 1.2152 1.0908
H 0.5946 0.3701 2.2863
C 0.4615 -0.6790 0.4152
H -0.6144 2.1720 -0.8016
F 0.9964 0.3809 -1.6218
O -0.8106 -2.5950 -1.5183
C 0.0146 -0.4085 -1.0140
H -2.3225 1.7797 -0.5446
C 0.3724 0.5979 1.2430
H -1.0809 2.1653 1.6218
H 2.0308 -1.6899 1.2469

### CP(C)[C@H]1CCN1, C5H12NP

Rotational constants (GHz): 3.743, 1.512, 1.386

19
CP(C)[C@H]1CCN1 C5H12NP
N 0.4350 1.0105 -0.7544
H 1.7867 -1.1080 2.5748
H 2.4874 -1.3024 0.9703
H 1.3943 1.2618 -0.9522
H -2.0371 -0.2382 1.5113
P 0.0557 -1.3142 0.8801
C 0.1682 -0.4542 -0.7474
C -0.9934 -0.1229 1.7997
H 0.8839 -1.0135 -1.3619
H -0.9186 -0.3457 2.8637
C -0.4989 1.1742 -1.8947
H -1.1312 2.0577 -1.8320
H -1.9953 -0.0803 -0.8966
H -1.3568 -0.8620 -2.3602
H -0.0026 1.1493 -2.8682
C 1.6971 -0.8054 1.5325
C -1.1271 -0.1850 -1.5435
H -0.6744 0.9023 1.6138
H 1.8272 0.2759 1.4649